Calculated forces (eV/Å, ±0.009) and positions (Å), a distorted molecule. Atoms in the order of the SMILES, hydrogens last

# C1=C[C@@H](Oc2ccccc2)OOC1

Energy above the relaxed shape: 7.392 eV

atom,Fx (eV/Å),Fy (eV/Å),Fz (eV/Å),x (Å),y (Å),z (Å)
C1,-1.679,2.796,-4.951,0.311,1.874,3.010
C2,3.060,6.018,7.964,-0.323,1.857,1.681
C3,-4.447,-8.824,-5.832,-0.372,0.699,1.031
O4,0.604,-0.330,-2.227,0.492,0.582,-0.050
C5,-3.299,4.463,2.795,0.261,-0.411,-1.190
C6,3.861,-2.351,1.033,0.422,0.185,-2.439
C7,6.694,11.731,-0.052,0.329,-0.795,-3.503
C8,-10.281,-14.971,2.160,-0.459,-1.676,-3.411
C9,-1.647,-0.296,0.257,-0.941,-2.127,-2.106
C10,6.606,1.527,-7.628,-0.753,-1.409,-0.974
O11,-0.931,1.632,0.808,-0.209,-0.511,1.797
O12,2.503,-0.170,2.116,1.027,-0.286,2.416
C13,5.719,2.879,-10.258,0.929,0.680,3.580
H14,-0.542,-0.834,-0.298,0.492,2.859,3.495
H15,0.077,-0.647,0.082,-0.636,2.815,1.253
H16,2.926,1.087,0.962,-1.594,0.420,0.622
H17,-0.924,0.061,0.058,1.223,0.937,-2.533
H18,0.998,0.608,-2.507,0.754,-0.480,-4.374
H19,1.498,1.811,0.098,-0.893,-2.481,-4.115
H20,-0.044,0.259,-1.152,-1.581,-2.996,-1.910
H21,-3.984,-0.986,7.280,-1.241,-1.388,-0.185
H22,0.883,-0.479,0.874,1.926,0.907,3.840
H23,-7.650,-4.979,8.417,0.269,0.380,4.096